**Reaction energies (computed, gas phase, 298.15 K, ±0.6 kcal/mol)**

| reaction | type | reaction enthalpy (kcal/mol) | Gibbs energy of reaction (kcal/mol) |
| --- | --- | --- | --- |
| C=CC1COC(SC)C1 + hydrogen chloride (Cl) → CSC1CC(CCCl)CO1 | addition of hydrogen chloride to the C=C bond | -13.7 | -3.3 |
| C=CC1COC(SC)C1 + 1,3-butadiene (C=CC=C) → CSC1CC(C2CC=CCC2)CO1 | Diels-Alder reaction with 1,3-butadiene | -39.5 | -24.5 |
| C=CC1COC(SC)C1 + methane (C) → ethylene (C=C) + CSC1CC(C)CO1 | exchange of groups with methane | 5.2 | 4.3 |
| C=CC1COC(SC)C1 + chlorine (ClCl) → C=CC1COC(SCCl)C1 + hydrogen chloride (Cl) | chlorination of a saturated carbon | -26.5 | -25.6 |